Calculated reaction enthalpies from bond strengths (gas phase, 298.15 K, bond dissociation enthalpies in kJ/mol, ±3 kJ/mol)

Oc1cc(Cc2ccccc2)oc1C(F)(F)F + ClCl → Cl + Oc1c(C(F)(F)F)oc(Cc2ccccc2)c1Cl; broken H-C in Oc1cc(Cc2ccccc2)oc1C(F)(F)F 511, Cl-Cl in ClCl 242; formed H-Cl in Cl 431, C-Cl in Oc1c(C(F)(F)F)oc(Cc2ccccc2)c1Cl 426; ΔH 753 - 857 = -104 kJ/mol